Calculated bond strengths (gas phase, 298.15 K, ±2 kJ/mol)

**COCC(C)C(=O)OC**

bond: radicals formed, bond dissociation enthalpy (kJ/mol)
C-O: [CH3] (methyl radical) + COC(=O)C(C)C[O], 351.5
C-O: C[O] (methoxy radical) + [CH2]C(C)C(=O)OC, 361.9
C-C: [CH2]OC + C[CH]C(=O)OC, 332.0
C-C: COC[CH]C(=O)OC + [CH3] (methyl radical), 353.8
C-C: C[CH]COC + CO[C]=O, 389.1
C-O: COCC(C)[C]=O + C[O] (methoxy radical), 419.8
C-O: COCC(C)C([O])=O + [CH3] (methyl radical), 366.2
C-H: [CH2]OCC(C)C(=O)OC + [H] (hydrogen atom), 404.5
C-H: CO[CH]C(C)C(=O)OC + [H] (hydrogen atom), 401.7
C-H: COC[C](C)C(=O)OC + [H] (hydrogen atom), 384.9
C-H: [CH2]C(COC)C(=O)OC + [H] (hydrogen atom), 428.4
C-H: [CH2]OC(=O)C(C)COC + [H] (hydrogen atom), 416.2

**O=CC1CCCC1C(=O)O**

C-C: [CH]=O (formyl radical) + O=C(O)C1[CH]CCC1, 339.0
C-C: O=CC1[CH]CCC1 + O=[C]O, 375.4
C-O: O=[C]C1CCCC1C=O + [OH] (hydroxyl radical), 456.6
C-H: O=[C]C1CCCC1C(=O)O + [H] (hydrogen atom), 373.9
C-H: O=C[C]1CCCC1C(=O)O + [H] (hydrogen atom), 355.0
C-H: O=CC1[CH]CCC1C(=O)O + [H] (hydrogen atom), 408.9
C-H: O=CC1C[CH]CC1C(=O)O + [H] (hydrogen atom), 410.4
C-H: O=CC1CC[CH]C1C(=O)O + [H] (hydrogen atom), 413.3
C-H: O=CC1CCC[C]1C(=O)O + [H] (hydrogen atom), 370.0
O-H: [O]C(=O)C1CCCC1C=O + [H] (hydrogen atom), 456.0